A relaxed molecule, computed positions (nm). Atoms in no particular order

C1: at (-0.1428, 0.1106, -0.1065)
C2: at (0.0114, -0.0461, 0.0634)
C3: at (-0.1239, -0.0291, 0.0892)
H4: at (-0.3061, 0.0620, 0.0251)
H5: at (0.0396, 0.1393, -0.2161)
F6: at (0.2433, -0.2318, 0.2420)
C7: at (0.0710, 0.0142, -0.0461)
O8: at (0.0771, -0.1268, 0.1560)
S9: at (-0.2471, 0.2078, -0.2103)
F10: at (0.2837, -0.0435, 0.1464)
H11: at (-0.1515, 0.2469, -0.2951)
H12: at (-0.1674, -0.0774, 0.1754)
C13: at (-0.0071, 0.0925, -0.1306)
F14: at (0.2361, -0.2159, 0.0277)
C15: at (-0.2008, 0.0489, 0.0046)
C16: at (0.2081, -0.1534, 0.1421)
H17: at (0.1760, 0.0020, -0.0675)

SMILES: FC(F)(F)Oc1ccc(S)cc1